Calculated electron affinities of radicals (gas phase, 298.15 K, ±1.9 kJ/mol):

radical: anion, electron affinity (kJ/mol)
COC1CC1C=C[NH]: COC1CC1C=C[NH-], 120.3